Calculated reaction energies (isolated molecules, 298.15 K, from a machine-learned potential, ±0.04 eV)

reaction,type,ΔH (eV),ΔG (eV)
CC(=O)Nc1cc(C(C)=O)cc(C#N)n1 + O[N+](=O)[O-] -> CC(=O)Nc1nc(C#N)cc(C(C)=O)c1[N+](=O)[O-] + O,nitration of the aromatic ring with nitric acid,-0.657,-0.568
CC(=O)Nc1cc(C(C)=O)cc(C#N)n1 + CN -> CN=C(C)c1cc(C#N)nc(NC(C)=O)c1 + O,imine formation with methylamine,-0.096,-0.044
CC(=O)Nc1cc(C(C)=O)cc(C#N)n1 + O -> CC(=O)O + CC(=O)c1cc(N)nc(C#N)c1,hydrolysis of the C(=O)-N bond,0.036,-0.024
CC(=O)Nc1cc(C(C)=O)cc(C#N)n1 + ClCl -> CC(=O)Nc1nc(C#N)cc(C(C)=O)c1Cl + Cl,chlorination of the aromatic ring,-0.849,-0.793